Reaction thermochemistry (calculated, isolated molecules, 298.15 K, machine-learned potential, ±3 kJ/mol)

reaction,type,heat of reaction (kJ/mol)
C=CCCN(C)[N+](=O)[O-] + O → CN(CCCCO)[N+](=O)[O-],addition of water to the C=C bond,-35
C=CCCN(C)[N+](=O)[O-] + [H][H] → CCCCN(C)[N+](=O)[O-],hydrogenation of the C=C bond,-126
C=CCCN(C)[N+](=O)[O-] + C → C=CC + CCN(C)[N+](=O)[O-],exchange of groups with methane,10
C=CCCN(C)[N+](=O)[O-] + ClCl → C=CC(Cl)CN(C)[N+](=O)[O-] + Cl,chlorination of a saturated carbon,-124
CC#CCN(C)[N+](=O)[O-] + ClCl → CC#CCN(CCl)[N+](=O)[O-] + Cl,chlorination of a saturated carbon,-119
CC#CCN(C)[N+](=O)[O-] + ClCl → CC#CC(Cl)N(C)[N+](=O)[O-] + Cl,chlorination of a saturated carbon,-116
CC#CCN(C)[N+](=O)[O-] + C → C#CCN(C)[N+](=O)[O-] + CC,exchange of groups with methane,32
CC#CCN(C)[N+](=O)[O-] + [H][H] → CC=CCN(C)[N+](=O)[O-],hydrogenation of the C#C bond to C=C,-169
CC(=O)CN(C)[N+](=O)[O-] + CO → COC(C)(O)CN(C)[N+](=O)[O-],addition of methanol to the carbonyl group,-43
CC(=O)CN(C)[N+](=O)[O-] + O → CN(CC(C)(O)O)[N+](=O)[O-],hydration of the carbonyl group,-27
CC(=O)CN(C)[N+](=O)[O-] + NO → CC(CN(C)[N+](=O)[O-])=NO + O,oxime formation,-43
CC(=O)CN(C)[N+](=O)[O-] + C → CC + CN(CC=O)[N+](=O)[O-],exchange of groups with methane,47
CC(C)CN(C)[N+](=O)[O-] + ClCl → CC(C)C(Cl)N(C)[N+](=O)[O-] + Cl,chlorination of a saturated carbon,-129
CC(C)CN(C)[N+](=O)[O-] + C → CC(C)C + CN(C)[N+](=O)[O-],exchange of groups with methane,19
CC(C)CN(C)[N+](=O)[O-] + ClCl → CC(CCl)CN(C)[N+](=O)[O-] + Cl,chlorination of a saturated carbon,-124